**Computed acidities (isolated molecules, 298.15 K, from a machine-learned potential, ±2 kJ/mol)**

CP(C)C1CCOC1=O

{"ion_formed": "CP(C)[C-]1CCOC1=O", "atom": "C", "deprotonation_enthalpy_kj_per_mol": 1490.5}

C#CCC(C=C)C(=O)O

{"ion_formed": "C#CCC(C=C)C(=O)[O-]", "atom": "O", "deprotonation_enthalpy_kj_per_mol": 1412.1}
{"ion_formed": "C#CC[C-](C=C)C(=O)O", "atom": "C", "deprotonation_enthalpy_kj_per_mol": 1455.6}
{"ion_formed": "[C-]#CCC(C=C)C(=O)O", "atom": "C", "deprotonation_enthalpy_kj_per_mol": 1512.7}

NC(=O)C(=O)C1CC1

{"ion_formed": "[NH-]C(=O)C(=O)C1CC1", "atom": "N", "deprotonation_enthalpy_kj_per_mol": 1488.5}
{"ion_formed": "NC(=O)C(=O)[C-]1CC1", "atom": "C", "deprotonation_enthalpy_kj_per_mol": 1538.6}

CC(Br)CC(=O)O

{"ion_formed": "CC(Br)CC(=O)[O-]", "atom": "O", "deprotonation_enthalpy_kj_per_mol": 1406.9}